Reaction energies (calculated, gas phase, 298.15 K, from a machine-learned potential, ±0.7 kcal/mol)

| reaction | ΔH (kcal/mol) | ΔG (kcal/mol) |
| --- | --- | --- |
| Cc1cccc(NCCO)c1 + O[N+](=O)[O-] ⇌ Cc1ccc([N+](=O)[O-])c(NCCO)c1 + O | -32.9 | -31.4 |
| Cc1cccc(NCCO)c1 + ClCl ⇌ Cc1ccc(Cl)c(NCCO)c1 + Cl | -30.5 | -30.2 |
| Cc1cccc(NCCO)c1 + C ⇌ CCNc1cccc(C)c1 + CO | 6.4 | 3.9 |
| Cc1cccc(NCCO)c1 ⇌ C=CNc1cccc(C)c1 + O | 5.1 | -6.9 |